Computed electron affinities of radicals (gas phase, 298.15 K, from a machine-learned potential, ±2 kJ/mol):

{"radical": "FC(F)(F)C[N]c1cccc(Br)c1", "anion": "FC(F)(F)C[N-]c1cccc(Br)c1", "electron_affinity_kj_per_mol": 237.7}
{"radical": "[O]N=Cc1c(Cc2ccc3cnoc3c2)cccc1B(O)O", "anion": "[O-]N=Cc1c(Cc2ccc3cnoc3c2)cccc1B(O)O", "electron_affinity_kj_per_mol": 262.7}
{"radical": "O=C(O)C(=O)[CH]c1ccncc1", "anion": "O=C(O)C(=O)[CH-]c1ccncc1", "electron_affinity_kj_per_mol": 322.7}
{"radical": "[O]B(O)c1cccc(Cc2ccc3cnoc3c2)c1C=NO", "anion": "[O-]B(O)c1cccc(Cc2ccc3cnoc3c2)c1C=NO", "electron_affinity_kj_per_mol": 343.1}
{"radical": "N#CC1=C[N]c2cc([N+](=O)[O-])ccc21", "anion": "N#Cc1c[n-]c2cc([N+](=O)[O-])ccc12", "electron_affinity_kj_per_mol": 378.8}